Electron affinities of radicals (calculated, isolated molecules, 298.15 K, ±0.02 eV)

{"radical": "[O]OC(=O)c1cccc(CF)c1", "anion": "O=C(O[O-])c1cccc(CF)c1", "electron_affinity_ev": 2.493}